**Enthalpies of homolysis of NC1CSCS1 (computed, gas phase, 298.15 K, from a machine-learned potential, ±1.8 kJ/mol)**

bond: radicals formed; enthalpy of homolysis (kJ/mol)
N-H: [NH]C1CSCS1 + hydrogen atom, [H]; 422
C-H: NC1[CH]SCS1 + hydrogen atom, [H]; 390
C-H: N[C]1CSCS1 + hydrogen atom, [H]; 380
C-H: NC1CS[CH]S1 + hydrogen atom, [H]; 363
C-N: amino radical, [NH2] + [CH]1CSCS1; 340